# Conformers (computed, isolated molecules, atoms numbered as in the SMILES, hydrogens last, machine-learned potential, ±0.4 kJ/mol)

## CC(=O)CCSCc1cccs1

| conformer | shape | relative energy (kJ/mol) |
| --- | --- | --- |
| 1 | C1-C2-C4-C5 -164°; C2-C4-C5-S6 88°; C4-C5-S6-C7 -66°; C5-S6-C7-C8 84°; S6-C7-C8-C9 -153° | 0.0 |
| 2 | C1-C2-C4-C5 60°; C2-C4-C5-S6 46°; C4-C5-S6-C7 55°; C5-S6-C7-C8 55°; S6-C7-C8-C9 -129° | 3.2 |
| 3 | C1-C2-C4-C5 -180°; C2-C4-C5-S6 175°; C4-C5-S6-C7 66°; C5-S6-C7-C8 51°; S6-C7-C8-C9 -122° | 4.7 |
| 4 | C1-C2-C4-C5 175°; C2-C4-C5-S6 177°; C4-C5-S6-C7 177°; C5-S6-C7-C8 -58°; S6-C7-C8-C9 120° | 5.9 |
| 5 | C1-C2-C4-C5 -127°; C2-C4-C5-S6 64°; C4-C5-S6-C7 69°; C5-S6-C7-C8 55°; S6-C7-C8-C9 61° | 8.4 |

## NCc1ccc(Cc2cccc(C(=O)Cc3csnn3)c2)cc1

| conformer | shape | relative energy (kJ/mol) |
| --- | --- | --- |
| 1 | H24-N1-C2-C3 70°; N1-C2-C3-C4 34°; C5-C6-C7-C8 103°; C6-C7-C8-C9 156°; C11-C12-C13-O14 -4° | 0.0 |
| 2 | H24-N1-C2-C3 -58°; N1-C2-C3-C4 91°; C5-C6-C7-C8 89°; C6-C7-C8-C9 101°; C11-C12-C13-O14 -5° | 0.8 |
| 3 | H24-N1-C2-C3 174°; N1-C2-C3-C4 -44°; C5-C6-C7-C8 107°; C6-C7-C8-C9 131°; C11-C12-C13-O14 19° | 0.9 |
| 4 | H24-N1-C2-C3 177°; N1-C2-C3-C4 140°; C5-C6-C7-C8 87°; C6-C7-C8-C9 98°; C11-C12-C13-O14 -4° | 1.1 |
| 5 | H24-N1-C2-C3 -59°; N1-C2-C3-C4 80°; C5-C6-C7-C8 80°; C6-C7-C8-C9 94°; C11-C12-C13-O14 -1° | 1.1 |